## Bond dissociation enthalpy by substituent (computed, isolated molecules, 298.15 K, ±2 kJ/mol)

substituent: molecule | product | bond dissociation enthalpy (kJ/mol)
dimethylamino: CN(C)c1cncc(F)c1 | CN(C)c1[c]ncc(F)c1 + [H] | 441
acetamido: CC(=O)Nc1cncc(F)c1 | CC(=O)Nc1[c]ncc(F)c1 + [H] | 447
hydroxy: Oc1cncc(F)c1 | Oc1[c]ncc(F)c1 + [H] | 449
methylthio: CSc1cncc(F)c1 | CSc1[c]ncc(F)c1 + [H] | 449
vinyl: C=Cc1cncc(F)c1 | C=Cc1[c]ncc(F)c1 + [H] | 450
isopropyl: CC(C)c1cncc(F)c1 | CC(C)c1[c]ncc(F)c1 + [H] | 450
aminomethyl: NCc1cncc(F)c1 | NCc1[c]ncc(F)c1 + [H] | 451
ethyl: CCc1cncc(F)c1 | CCc1[c]ncc(F)c1 + [H] | 452
H: Fc1cccnc1 | Fc1cc[c]nc1 + [H] | 454
methoxycarbonyl: COC(=O)c1cncc(F)c1 | COC(=O)c1[c]ncc(F)c1 + [H] | 458
methylsulfonyl: CS(=O)(=O)c1cncc(F)c1 | CS(=O)(=O)c1[c]ncc(F)c1 + [H] | 458
cyano: N#Cc1cncc(F)c1 | N#Cc1[c]ncc(F)c1 + [H] | 460